Distorted molecules, calculated positions (Å) and forces (eV/Å, ±0.009). Atoms in the order of the SMILES, hydrogens last

## O=C(C[C@@H]1CO1)O/N=C/c1ccc([N+](=O)[O-])cc1

Energy above the relaxed shape: 0.396 eV

28
positions, forces
O -2.550 1.290 0.587 0.006 0.011 0.030
C -2.451 0.914 -0.540 -0.014 -0.007 -0.039
C -3.514 0.981 -1.605 0.007 -0.007 -0.005
C -4.765 1.627 -1.091 -0.001 -0.014 0.007
C -5.841 0.826 -0.523 -0.027 -0.011 0.032
O -5.940 1.353 -1.851 0.001 0.008 -0.019
O -1.328 0.338 -1.083 0.002 -0.008 0.002
N -0.284 0.213 -0.150 0.024 0.006 0.013
C 0.728 -0.306 -0.729 -0.006 -0.014 -0.067
C 1.956 -0.544 0.031 -0.331 0.033 -0.286
C 3.044 -1.127 -0.619 0.011 0.004 0.013
C 4.229 -1.370 0.064 0.271 -0.191 -0.265
C 4.297 -1.018 1.401 1.298 -1.004 -1.909
N 5.547 -1.268 2.133 -0.153 0.118 0.230
O 6.465 -1.790 1.520 -0.081 0.022 -0.032
O 5.587 -0.937 3.308 -0.014 -0.007 -0.033
C 3.221 -0.461 1.971 0.844 1.592 6.770
C 2.056 -0.201 1.385 -1.764 0.098 -1.953
H -3.115 1.529 -2.460 -0.003 -0.004 0.000
H -3.731 -0.030 -1.954 0.002 0.014 0.008
H -4.672 2.655 -0.766 0.005 0.016 0.003
H -5.724 -0.249 -0.466 0.002 0.000 -0.009
H -6.516 1.271 0.196 0.012 -0.002 -0.009
H 0.697 -0.576 -1.781 -0.008 -0.006 -0.023
H 2.966 -1.392 -1.665 -0.001 0.003 0.011
H 5.082 -1.821 -0.416 -0.013 -0.005 -0.066
H 3.337 -0.181 3.119 -0.211 -0.632 -2.525
H 1.208 0.248 1.880 0.139 -0.013 0.122

## N=C(Cc1ccc(Cl)cc1)C(=O)O

Energy above the relaxed shape: 5.011 eV

21
positions, forces
N 1.963 -1.125 -0.276 0.450 5.142 3.940
C 1.793 0.039 0.534 4.343 -7.185 -3.817
C 0.678 0.839 0.870 -0.898 2.902 -9.184
C -0.669 0.371 0.016 8.008 -0.395 13.656
C -1.357 -0.383 0.845 -6.845 -3.788 -1.292
C -2.628 -0.926 0.330 3.787 5.056 -3.989
C -3.024 -0.462 -1.006 4.270 1.211 0.359
Cl -4.324 -1.062 -1.916 -0.657 -0.282 0.183
C -2.058 0.398 -1.760 -1.841 -1.063 0.317
C -0.832 0.795 -1.097 -3.303 5.390 -15.059
C 3.165 0.329 1.074 0.420 2.245 0.981
O 3.341 1.332 1.761 -0.135 -1.291 -0.724
O 4.196 -0.437 0.706 -0.070 -0.047 0.579
H 1.078 -1.334 -0.596 -2.633 -0.892 -1.251
H 0.699 0.934 1.834 -0.925 0.942 5.665
H 1.043 1.928 0.338 -1.102 -2.478 1.783
H -1.078 -0.691 1.796 0.725 -0.277 1.415
H -3.131 -1.654 0.747 -2.651 -3.309 2.441
H -2.366 0.657 -2.852 0.827 -0.316 2.219
H -0.155 1.551 -1.752 -1.342 -2.026 2.028
H 3.896 -1.288 0.348 -0.429 0.461 -0.250